Bonds broken and formed, calculated (gas phase, 298.15 K, bond dissociation enthalpies in kJ/mol, machine-learned potential, ±2 kJ/mol)

NC(CC(F)F)N=O + F -> FCC(F)F + NCN=O
Broken: C-C in NC(CC(F)F)N=O 254, F-H in F 570
Formed: C-F in FCC(F)F 466, C-H in NCN=O 284
ΔH = 824 - 750 = 74 kJ/mol

C=CC1C(=O)NC1Cl + [H][H] -> Cl + C=CC1CNC1=O
Broken: Cl-C in C=CC1C(=O)NC1Cl 352, H-H in [H][H] 435
Formed: Cl-H in Cl 431, C-H in C=CC1CNC1=O 410
ΔH = 787 - 841 = -54 kJ/mol

O=C1CC(Br)N1 + O -> O=C1NC(Br)C1O + [H][H]
Broken: C-H in O=C1CC(Br)N1 421, O-H in O 496
Formed: C-O in O=C1NC(Br)C1O 395, H-H in [H][H] 435
ΔH = 917 - 830 = 87 kJ/mol

NC1CCCC(Br)N1 + Cl -> NC1NC(Br)CCC1Cl + [H][H]
Broken: C-H in NC1CCCC(Br)N1 421, Cl-H in Cl 431
Formed: C-Cl in NC1NC(Br)CCC1Cl 342, H-H in [H][H] 435
ΔH = 852 - 777 = 75 kJ/mol